**Conformers, computed (isolated molecules, atoms numbered as in the SMILES, hydrogens last, ±0.004 eV)**

**COc1cc(F)cn1C#CNC(=O)N[C@H]1CCN[C@H](C(C)=O)C1**

conformer: shape | ΔE (eV)
1: C1-O2-C3-C4 1°; C10-N11-C12-O13 -169°; N11-C12-N14-C15 -165°; C12-N14-C15-C16 59°; N18-C19-C20-C21 -163°; N14 on C15 axial; C20 on C19 equatorial | 0.000
2: C1-O2-C3-C4 1°; C10-N11-C12-O13 155°; N11-C12-N14-C15 -37°; C12-N14-C15-C16 173°; N18-C19-C20-C21 39°; N14 on C15 equatorial; C20 on C19 axial | 0.205
3: C1-O2-C3-C4 -1°; C10-N11-C12-O13 -178°; N11-C12-N14-C15 -177°; C12-N14-C15-C16 164°; N18-C19-C20-C21 165°; hydrogen bond N18-H···O22 2.11 Å | 0.215
4: C1-O2-C3-C4 -2°; C10-N11-C12-O13 -2°; N11-C12-N14-C15 172°; C12-N14-C15-C16 77°; N18-C19-C20-C21 -27°; N14 on C15 axial; C20 on C19 equatorial | 0.291
5: C1-O2-C3-C4 0°; C10-N11-C12-O13 -179°; N11-C12-N14-C15 -177°; C12-N14-C15-C16 -63°; N18-C19-C20-C21 82° | 0.347

**FC(F)c1ccc(Oc2ccccc2)o1**

1: F1-C2-C4-C5 13°; C6-C7-O8-C9 -111°; C7-O8-C9-C10 -170° | 0.000
2: F1-C2-C4-C5 -121°; C6-C7-O8-C9 -118°; C7-O8-C9-C10 -162° | 0.006
3: F1-C2-C4-C5 -110°; C6-C7-O8-C9 18°; C7-O8-C9-C10 -128° | 0.020
4: F1-C2-C4-C5 -122°; C6-C7-O8-C9 0°; C7-O8-C9-C10 89° | 0.022

**CC(=O)CC[C@H](C#N)C(F)F**

1: C1-C2-C4-C5 175°; C2-C4-C5-C6 -67°; C4-C5-C6-C7 -59°; C5-C6-C9-F10 -179° | 0.000
2: C1-C2-C4-C5 -166°; C2-C4-C5-C6 84°; C4-C5-C6-C7 64°; C5-C6-C9-F10 74° | 0.025
3: C1-C2-C4-C5 -167°; C2-C4-C5-C6 58°; C4-C5-C6-C7 178°; C5-C6-C9-F10 -73° | 0.032
4: C1-C2-C4-C5 -176°; C2-C4-C5-C6 -180°; C4-C5-C6-C7 -59°; C5-C6-C9-F10 -178° | 0.050

**C=CO[C@H](/C=C/c1ccc(N)cc1)COC**

1: C1-C2-O3-C4 8°; C2-O3-C4-C5 -82°; O3-C4-C5-C6 -9°; C5-C6-C7-C8 1°; C9-C10-N11-H25 158° | 0.000
2: C1-C2-O3-C4 1°; C2-O3-C4-C5 -75°; O3-C4-C5-C6 143°; C5-C6-C7-C8 -170°; C9-C10-N11-H25 -26° | 0.006
3: C1-C2-O3-C4 -1°; C2-O3-C4-C5 -156°; O3-C4-C5-C6 5°; C5-C6-C7-C8 173°; C9-C10-N11-H25 -157° | 0.015
4: C1-C2-O3-C4 1°; C2-O3-C4-C5 -76°; O3-C4-C5-C6 140°; C5-C6-C7-C8 7°; C9-C10-N11-H25 -27° | 0.022
5: C1-C2-O3-C4 8°; C2-O3-C4-C5 -83°; O3-C4-C5-C6 -1°; C5-C6-C7-C8 -167°; C9-C10-N11-H25 156° | 0.046

**C=CO[C@H](/C=C\c1ccc(N)cc1)COC**

1: C1-C2-O3-C4 175°; C2-O3-C4-C5 -72°; O3-C4-C5-C6 135°; C5-C6-C7-C8 -147°; C9-C10-N11-H25 26° | 0.000
2: C1-C2-O3-C4 -173°; C2-O3-C4-C5 -157°; O3-C4-C5-C6 142°; C5-C6-C7-C8 -152°; C9-C10-N11-H25 26° | 0.007
3: C1-C2-O3-C4 -164°; C2-O3-C4-C5 -158°; O3-C4-C5-C6 128°; C5-C6-C7-C8 41°; C9-C10-N11-H25 -157° | 0.014
4: C1-C2-O3-C4 1°; C2-O3-C4-C5 -73°; O3-C4-C5-C6 -12°; C5-C6-C7-C8 138°; C9-C10-N11-H25 26° | 0.068

**CCn1c(C#Cc2nncn2C(F)(F)F)nnc1C(F)(F)F**

1: C1-C2-N3-C4 -81°; C10-N11-C12-F13 -118°; N17-C18-C19-F20 5° | 0.000
2: C1-C2-N3-C4 -81°; C10-N11-C12-F13 0°; N17-C18-C19-F20 5° | 0.000